Calculated reaction enthalpies from bond strengths (gas phase, 298.15 K, bond dissociation enthalpies in kcal/mol, ±0.5 kcal/mol):

C=CNC(S)C(=O)O + hydrogen chloride (Cl) -> vinyl chloride (C=CCl) + NC(S)C(=O)O
Broken: C-N in C=CNC(S)C(=O)O 99.9, Cl-H in hydrogen chloride (Cl) 103.0
Formed: C-Cl in vinyl chloride (C=CCl) 94.6, N-H in NC(S)C(=O)O 101.6
ΔH = 202.9 - 196.2 = 6.7 kcal/mol

CC(=O)CNC(CCO)C(=O)O + methane (C) -> ethanol (CCO) + CC(=O)CNC(C)C(=O)O
Broken: C-C in CC(=O)CNC(CCO)C(=O)O 89.5, C-H in methane (C) 104.7
Formed: C-C in ethanol (CCO) 87.0, C-H in CC(=O)CNC(C)C(=O)O 102.6
ΔH = 194.2 - 189.6 = 4.6 kcal/mol